Calculated positions (Å), relaxed molecules. Atoms in the order of the SMILES, hydrogens last

{"atoms": ["C", "O", "C", "C", "O", "C", "C", "C", "O", "H", "H", "H", "H", "H", "H", "H", "H", "H", "H"],
 "positions": [[1.594, -1.886, -0.241], [0.934, -0.841, 0.441], [1.607, 0.386, 0.29], [0.7, 1.517, 0.728], [1.155, 2.593, 1.029], [-0.781, 1.217, 0.74], [-1.242, 0.643, -0.588], [-2.443, -0.256, -0.552], [-0.666, 0.922, -1.616], [1.638, -1.677, -1.314], [1.024, -2.795, -0.072], [2.611, -2.024, 0.137], [2.528, 0.42, 0.88], [1.857, 0.566, -0.762], [-1.319, 2.145, 0.936], [-1.0, 0.511, 1.542], [-2.184, -1.163, -0.004], [-2.753, -0.507, -1.562], [-3.26, 0.226, -0.015]]}

SMILES: COCC(=O)CC(C)=O


{"atoms": ["O", "C", "C", "C", "C", "C", "C", "C", "C", "C", "C", "C", "C", "C", "C", "F", "C", "C", "H", "H", "H", "H", "H", "H", "H", "H", "H", "H", "H", "H", "H", "H", "H"],
 "positions": [[2.453, 1.543, 2.496], [1.51, 0.678, 1.874], [1.559, 0.809, 0.382], [1.805, -0.213, -0.437], [1.775, -0.128, -1.934], [0.633, -0.936, -2.508], [-0.681, -0.66, -2.128], [-1.739, -1.396, -2.648], [-1.496, -2.425, -3.553], [-0.191, -2.71, -3.935], [0.866, -1.967, -3.415], [0.134, 1.022, 2.399], [-0.958, 0.259, 1.985], [-2.24, 0.547, 2.432], [-2.41, 1.614, 3.297], [-3.65, 1.903, 3.731], [-1.352, 2.388, 3.728], [-0.071, 2.084, 3.272], [3.302, 1.378, 2.083], [1.73, -0.363, 2.14], [1.357, 1.801, -0.013], [1.986, -1.197, -0.013], [1.677, 0.917, -2.232], [2.714, -0.499, -2.349], [-0.874, 0.134, -1.418], [-2.752, -1.167, -2.348], [-2.318, -3.0, -3.956], [0.008, -3.508, -4.636], [1.882, -2.191, -3.716], [-0.807, -0.566, 1.3], [-3.096, -0.035, 2.121], [-1.531, 3.21, 4.405], [0.772, 2.674, 3.597]]}

SMILES: O[C@H](/C=C/Cc1ccccc1)c1ccc(F)cc1


{"atoms": ["C", "O", "C", "O", "C", "C", "O", "N", "C", "O", "C", "C", "C", "C", "N", "C", "C", "H", "H", "H", "H", "H", "H", "H", "H", "H", "H"],
 "positions": [[0.507, -2.665, 1.5], [1.098, -1.376, 1.271], [1.211, -1.046, -0.014], [0.911, -1.755, -0.938], [1.701, 0.378, -0.171], [2.554, 0.457, -1.431], [3.676, 0.048, -1.571], [1.791, 1.075, -2.401], [0.55, 1.514, -1.973], [-0.299, 1.993, -2.674], [0.513, 1.335, -0.457], [-0.818, 0.916, 0.101], [-1.195, 1.324, 1.377], [-2.396, 0.869, 1.906], [-3.227, 0.052, 1.258], [-2.862, -0.326, 0.03], [-1.682, 0.072, -0.588], [1.12, -3.441, 1.053], [0.464, -2.776, 2.577], [-0.49, -2.694, 1.069], [2.279, 0.669, 0.702], [2.093, 1.156, -3.359], [0.768, 2.316, -0.048], [-0.564, 1.984, 1.957], [-2.703, 1.173, 2.898], [-3.549, -0.981, -0.49], [-1.453, -0.274, -1.585]]}

SMILES: COC(=O)[C@H]1C(=O)NC(=O)[C@H]1c1ccncc1


{"atoms": ["O", "C", "C", "C", "S", "O", "C", "C", "C", "C", "C", "C", "H", "H", "H", "H", "H", "H", "H", "H", "H", "H"],
 "positions": [[-0.548, 1.879, 0.754], [-0.742, 1.109, -0.408], [-1.925, 1.547, -1.215], [-2.059, 2.762, -1.755], [-0.966, 4.123, -1.644], [-0.96, -0.249, -0.113], [0.113, -0.996, 0.305], [1.333, -0.461, 0.707], [2.353, -1.327, 1.098], [2.162, -2.702, 1.104], [0.931, -3.22, 0.712], [-0.091, -2.374, 0.311], [-1.399, 1.96, 1.196], [0.187, 1.218, -0.973], [-2.693, 0.805, -1.381], [-2.928, 2.985, -2.358], [-0.232, 3.658, -0.626], [1.485, 0.605, 0.749], [3.3, -0.911, 1.412], [2.958, -3.361, 1.417], [0.766, -4.289, 0.712], [-1.05, -2.759, -0.005]]}

SMILES: O[C@H](/C=C\S)Oc1ccccc1


{"atoms": ["C", "O", "C", "O", "C", "C", "C", "C", "C", "O", "O", "C", "C", "O", "H", "H", "H", "H", "H", "H", "H", "H", "H", "H", "H", "H", "H", "H"],
 "positions": [[2.396, -0.406, 2.552], [1.193, -0.903, 1.955], [1.189, -0.888, 0.614], [2.12, -0.49, -0.046], [-0.108, -1.393, 0.049], [-0.955, -0.257, -0.522], [-0.261, 0.582, -1.575], [0.168, -0.211, -2.79], [1.243, 0.412, -3.634], [-0.333, -1.282, -3.06], [-1.291, 0.673, 0.53], [-2.277, 0.291, 1.369], [-2.474, 1.309, 2.451], [-2.895, -0.734, 1.25], [3.245, -1.015, 2.253], [2.237, -0.468, 3.622], [2.571, 0.622, 2.247], [0.114, -2.085, -0.761], [-0.681, -1.908, 0.815], [-1.87, -0.69, -0.917], [0.604, 1.094, -1.153], [-0.952, 1.357, -1.92], [2.178, 0.382, -3.071], [1.354, -0.135, -4.565], [1.015, 1.46, -3.832], [-3.306, 1.013, 3.079], [-1.564, 1.379, 3.045], [-2.659, 2.287, 2.012]]}

SMILES: COC(=O)C[C@H](CC(C)=O)OC(C)=O


{"atoms": ["F", "C", "C", "C", "C", "C", "N", "C", "C", "C", "C", "N", "C", "C", "C", "C", "H", "H", "H", "H", "H", "H", "H", "H", "H", "H", "H"],
 "positions": [[-3.301, 2.445, 3.864], [-2.322, 1.708, 3.312], [-1.028, 2.188, 3.338], [-0.026, 1.417, 2.758], [-0.314, 0.189, 2.171], [0.781, -0.635, 1.543], [0.475, -0.909, 0.147], [1.291, -0.456, -0.715], [1.093, -0.657, -2.159], [0.009, -1.373, -2.665], [-0.1, -1.527, -4.038], [0.776, -1.027, -4.92], [1.806, -0.341, -4.424], [2.008, -0.132, -3.064], [-1.634, -0.262, 2.162], [-2.649, 0.494, 2.732], [-0.818, 3.144, 3.795], [0.993, 1.782, 2.762], [1.741, -0.12, 1.66], [0.852, -1.598, 2.053], [2.186, 0.107, -0.425], [-0.722, -1.796, -1.992], [-0.928, -2.079, -4.461], [2.506, 0.058, -5.147], [2.865, 0.432, -2.72], [-1.867, -1.209, 1.695], [-3.675, 0.16, 2.732]]}

SMILES: Fc1ccc(C/N=C/c2ccncc2)cc1


{"atoms": ["C", "C", "C", "C", "C", "C", "C", "N", "C", "C", "C", "C", "H", "H", "H", "H", "H", "H", "H", "H", "H", "H", "H", "H", "H", "H", "H"],
 "positions": [[-0.824, -3.48, 3.295], [-0.452, -2.37, 2.355], [0.862, -2.196, 1.926], [1.2, -1.184, 1.039], [0.236, -0.301, 0.539], [0.639, 0.739, -0.41], [-0.215, 1.384, -1.227], [0.082, 2.436, -2.071], [1.474, 2.797, -2.205], [-0.665, 2.471, -3.312], [-1.079, -0.461, 0.991], [-1.413, -1.48, 1.873], [-1.703, -3.22, 3.882], [-0.009, -3.702, 3.983], [-1.052, -4.396, 2.749], [1.634, -2.862, 2.294], [2.228, -1.074, 0.719], [1.697, 0.966, -0.446], [-1.263, 1.106, -1.243], [2.072, 1.989, -2.648], [1.55, 3.678, -2.839], [1.888, 3.036, -1.228], [-0.59, 3.463, -3.754], [-0.299, 1.736, -4.04], [-1.713, 2.262, -3.11], [-1.845, 0.233, 0.675], [-2.438, -1.573, 2.211]]}

SMILES: Cc1ccc(/C=C/N(C)C)cc1


{"atoms": ["C", "C", "C", "C", "O", "O", "C", "O", "O", "H", "H", "H", "H", "H", "H"],
 "positions": [[-1.27, 1.029, -1.335], [-0.205, 0.311, -0.563], [-0.488, -0.1, 0.689], [0.342, -0.822, 1.665], [1.476, -1.237, 1.531], [-0.327, -0.998, 2.81], [1.077, 0.165, -1.365], [1.112, 0.638, -2.473], [2.122, -0.464, -0.854], [-0.907, 2.006, -1.649], [-2.172, 1.145, -0.741], [-1.498, 0.481, -2.246], [-1.475, 0.123, 1.07], [0.262, -1.478, 3.407], [1.95, -0.798, 0.054]]}

SMILES: C/C(=C/C(=O)O)C(=O)O